# Interaction energies, computed (gas phase, molecules kept rigid in the shapes that they have in contact, zero with the same shapes far apart, machine-learned potential, ±0.004 eV)

## NCO[SiH3] and c1ccsc1, Si···S

distance (Å): energy (eV)
3.49: -0.110
3.69: -0.168
3.89: -0.182
4.09: -0.174
4.29: -0.156
4.59: -0.123
4.89: -0.093
5.39: -0.055
5.89: -0.031
6.89: -0.009
7.89: -0.003
9.89: -0.001

## CCBCN and c1ccsc1, B···C

2.56: -0.162
2.76: -0.274
2.96: -0.301
3.16: -0.286
3.36: -0.254
3.66: -0.199
3.96: -0.149
4.46: -0.090
4.96: -0.054
5.96: -0.020
6.96: -0.009
8.96: -0.002

## O=C(F)CBr and CC=O, C···O

2.31: -0.145
2.51: -0.265
2.71: -0.292
2.91: -0.277
3.11: -0.245
3.41: -0.194
3.71: -0.150
4.21: -0.099
4.71: -0.068
5.71: -0.035
6.71: -0.020
8.71: -0.009

## NCC[P@@H]CO and C1CCOC1, H···O

1.69: -0.151
1.89: -0.279
2.09: -0.307
2.29: -0.292
2.49: -0.260
2.79: -0.209
3.09: -0.164
3.59: -0.107
4.09: -0.068
5.09: -0.026
6.09: -0.009
8.09: -0.001